# Reaction enthalpies from bond strengths, computed (gas phase, 298.15 K, bond dissociation enthalpies in kJ/mol, ±2 kJ/mol)

CSCC(CCC=O)S(C)(=O)=O + C -> CCCC=O + CSCCS(C)(=O)=O: ΔH 23 kJ/mol
  broken: C-C in CSCC(CCC=O)S(C)(=O)=O 372, C-H in C 438
  formed: C-C in CCCC=O 374, C-H in CSCCS(C)(=O)=O 413